Vibrations, calculated (isolated molecules, harmonic):

NC[C@@H]1CC[C@H](C[C@H](O)NN)CO1, C8H19N3O2:

Vibrational wavenumbers, cm⁻¹: 50, 66, 94, 125, 141, 182, 196, 240, 245, 275, 314, 335, 374, 378, 406, 461, 466, 477, 504, 542, 665, 707, 740, 771, 811, 828, 861, 868, 904, 922, 943, 949, 988, 1018, 1038, 1060, 1073, 1089, 1095, 1117, 1135, 1160, 1169, 1185, 1201, 1218, 1248, 1271, 1287, 1300, 1320, 1341, 1344, 1354, 1363, 1378, 1386, 1390, 1393, 1407, 1418, 1455, 1463, 1480, 1489, 1497, 1506, 1510, 1531, 1654, 1673, 2984, 3001, 3005, 3011, 3018, 3028, 3037, 3048, 3074, 3079, 3082, 3098, 3100, 3461, 3512, 3537, 3580, 3597, 3616
Zero-point energy: 182.6 kcal/mol
Entropy at 298.15 K (vibrations below 60 cm^-1 counted as 60): 475.2 J/(mol K)
Rotational constants (GHz): 1.306, 0.477, 0.423

COC[C@@H]1C[C@H]1C#N, C6H9NO:

Vibrational wavenumbers, cm⁻¹: 72, 87, 134, 189, 205, 232, 330, 361, 507, 536, 603, 796, 809, 888, 927, 971, 1064, 1080, 1094, 1112, 1118, 1153, 1170, 1190, 1233, 1242, 1280, 1332, 1422, 1444, 1483, 1501, 1504, 1513, 1530, 2290, 2979, 3002, 3014, 3060, 3148, 3161, 3182, 3207, 3261
Zero-point energy: 89.2 kcal/mol
Entropy at 298.15 K (vibrations below 60 cm^-1 counted as 60): 380.6 J/(mol K)
Rotational constants (GHz): 5.948, 0.962, 0.934

C[SiH2][N+](=O)[O-], CH5NO2Si:

Vibrational wavenumbers, cm⁻¹: 35, 143, 158, 271, 408, 450, 526, 700, 732, 769, 841, 891, 913, 966, 1304, 1388, 1456, 1459, 1521, 2301, 2314, 3045, 3132, 3145
Zero-point energy: 41.3 kcal/mol
Entropy at 298.15 K (vibrations below 60 cm^-1 counted as 60): 338.5 J/(mol K)
Rotational constants (GHz): 7.610, 2.952, 2.212

O=C(O)[C@@H](Cc1cccnn1)[C@@H]1CCCNCC1, C13H19N3O2:

Vibrational wavenumbers, cm⁻¹: 24, 40, 49, 60, 68, 92, 139, 151, 163, 194, 229, 273, 308, 335, 354, 368, 379, 392, 449, 471, 514, 546, 560, 603, 633, 640, 664, 724, 752, 768, 770, 802, 831, 846, 857, 873, 891, 940, 960, 967, 984, 1010, 1016, 1036, 1040, 1069, 1070, 1084, 1091, 1111, 1115, 1150, 1158, 1179, 1189, 1205, 1225, 1236, 1243, 1257, 1279, 1297, 1303, 1318, 1333, 1359, 1362, 1375, 1380, 1391, 1401, 1405, 1415, 1419, 1434, 1471, 1479, 1483, 1487, 1488, 1498, 1504, 1517, 1602, 1628, 1799, 3015, 3019, 3022, 3026, 3029, 3034, 3053, 3062, 3063, 3074, 3079, 3079, 3082, 3132, 3191, 3205, 3217, 3518, 3768
Zero-point energy: 199.1 kcal/mol
Entropy at 298.15 K (vibrations below 60 cm^-1 counted as 60): 547.7 J/(mol K)
Rotational constants (GHz): 0.850, 0.219, 0.196